Calculated conformers (isolated molecules, atoms numbered as in the SMILES, hydrogens last, ±0.4 kJ/mol)

CS(=O)(=O)[C@H]1C(=O)N[C@H]1[N+](=O)[O-]:

conformer: shape | relative energy (kJ/mol)
- 1: C1-S2-C5-C6 -19°; N8-C9-N10-O11 34° | 0.0
- 2: C1-S2-C5-C6 60°; N8-C9-N10-O11 -11° | 1.0
- 3: C1-S2-C5-C6 -178°; N8-C9-N10-O11 -10° | 4.3

CS(=O)(=O)[C@H]1C(=O)N[C@@H]1[N+](=O)[O-]:

- 1: C1-S2-C5-C6 64°; N8-C9-N10-O11 14° | 0.0
- 2: C1-S2-C5-C6 67°; N8-C9-N10-O11 37° | 0.0
- 3: C1-S2-C5-C6 -174°; N8-C9-N10-O11 -171° | 7.5

COc1cc(Br)cc(SC)c1Oc1cncc(SC)c1B(O)O:

- 1: C1-O2-C3-C4 0°; C7-C8-S9-C10 -93°; C8-C11-O12-C13 -91°; C11-O12-C13-C14 -25°; C16-C17-S18-C19 13° | 0.0
- 2: C1-O2-C3-C4 2°; C7-C8-S9-C10 -137°; C8-C11-O12-C13 -119°; C11-O12-C13-C14 18°; C16-C17-S18-C19 -107° | 2.8
- 3: C1-O2-C3-C4 5°; C7-C8-S9-C10 114°; C8-C11-O12-C13 -51°; C11-O12-C13-C14 136°; C16-C17-S18-C19 110° | 13.3
- 4: C1-O2-C3-C4 4°; C7-C8-S9-C10 -140°; C8-C11-O12-C13 -116°; C11-O12-C13-C14 5°; C16-C17-S18-C19 -85° | 14.4
- 5: C1-O2-C3-C4 -5°; C7-C8-S9-C10 141°; C8-C11-O12-C13 118°; C11-O12-C13-C14 -8°; C16-C17-S18-C19 89° | 14.4

CS[C@@H]1CC[C@@H]([SiH3])CC1:

- 1: C1-S2-C3-C4 -69°; S2 on C3 equatorial; Si7 on C6 equatorial | 0.0
- 2: C1-S2-C3-C4 64°; S2 on C3 equatorial; Si7 on C6 equatorial | 2.2
- 3: C1-S2-C3-C4 -72°; S2 on C3 axial; Si7 on C6 axial | 8.9
- 4: C1-S2-C3-C4 -166° | 23.1
- 5: C1-S2-C3-C4 -56° | 25.3

COC[C@H](C)O:

- 1: C1-O2-C3-C4 -176°; O2-C3-C4-C5 177°; C3-C4-O6-H16 -47°; hydrogen bond O6-H···O2 2.25 Å | 0.0
- 2: C1-O2-C3-C4 174°; O2-C3-C4-C5 64°; C3-C4-O6-H16 50° | 4.1
- 3: C1-O2-C3-C4 -180°; O2-C3-C4-C5 -63°; C3-C4-O6-H16 175° | 10.4
- 4: C1-O2-C3-C4 178°; O2-C3-C4-C5 -66°; C3-C4-O6-H16 -66° | 10.6

O=C[C@H]1COc2n[nH]cc2C1:

conformer: shape; relative energy (kJ/mol)
- 1: O1-C2-C3-C4 -119°; 0.0
- 2: O1-C2-C3-C4 80°; 3.6
- 3: O1-C2-C3-C4 118°; 4.7